# Heats of reaction, computed (isolated molecules, 298.15 K, machine-learned potential, ±2 kJ/mol)

reaction,heat of reaction (kJ/mol)
NC(=O)C1C2CC21 + [H][H] (hydrogen) = NC(=O)C1CCC1 (carbamoylcyclobutane),-197
NC(=O)C1C2CC21 + [H][H] (hydrogen) = CC1CC1C(N)=O,-207
NC(=O)C1C2CC21 + [H][H] (hydrogen) = NC(=O)CC1CC1,-186
NC(=O)C1C2CC21 + ClCl (chlorine) = NC(=O)C1C2CC21Cl + Cl (hydrogen chloride),-103
NC(=O)C1C2CC21 + O (water) = N (ammonia) + O=C(O)C1C2CC21,5
NC(=O)C1C2CC21 + C (methane) = CC1C2CC12 + NC=O (formamide),37
NC(=O)C1C2CC21 + ClCl (chlorine) = NC(=O)C1C2C(Cl)C12 + Cl (hydrogen chloride),-129
NC1C2CC12 + [H][H] (hydrogen) = NCC1CC1 (aminomethylcyclopropane),-187
NC1C2CC12 + [H][H] (hydrogen) = NC1CCC1 (aminocyclobutane),-203
NC1C2CC12 + ClCl (chlorine) = NC1(Cl)C2CC21 + Cl (hydrogen chloride),-145
NC1C2CC12 + [H][H] (hydrogen) = CC1CC1N,-196
NC1C2CC12 + ClCl (chlorine) = NC1C2CC12Cl + Cl (hydrogen chloride),-112